Computed vibrations of O=C(Oc1cnncc1F)C1CCC1, C9H9FN2O2 (isolated molecules, harmonic)

Frequencies (harmonic, cm-1): 14, 40, 65, 84, 137, 174, 204, 258, 292, 324, 326, 448, 477, 563, 580, 593, 630, 706, 736, 764, 797, 803, 836, 901, 912, 924, 942, 943, 958, 965, 1034, 1043, 1056, 1135, 1156, 1183, 1213, 1222, 1247, 1258, 1266, 1284, 1286, 1287, 1320, 1356, 1401, 1486, 1495, 1498, 1520, 1612, 1649, 1832, 3073, 3075, 3081, 3106, 3132, 3142, 3151, 3202, 3206
Zero-point energy: 4.737 eV
Entropy at 298.15 K (vibrations below 60 cm^-1 counted as 60): 459.2 J/(mol K)
Rotational constants (GHz): 2.007, 0.364, 0.336